## Bond lengths and angles, computed (isolated molecules, atoms numbered as in the SMILES, hydrogens last)

### NS(=O)(=O)[C@H]1CNCN(CC[C@@H]2CCc3ccccc3O2)C1

bond	length (Å)
N1-S2	1.648
S2=O3	1.430
S2=O4	1.429
S2-C5	1.774
C5-C6	1.530
C6-N7	1.456
N7-C8	1.443
C8-N9	1.462
N9-C10	1.458
C10-C11	1.522
C11-C12	1.513
C12-C13	1.515
C13-C14	1.522
C14-C15	1.507
C15:C16	1.396
C16:C17	1.387
C17:C18	1.394
C18:C19	1.385
C19:C20	1.395
C20-O21	1.366
N9-C22	1.456
C22-C5	1.523
O21-C12	1.433
C20:C15	1.396

angle	value (degrees)
N1-S2-O3	107.4
N1-S2-O4	107.4
N1-S2-C5	103.8
O3-S2-O4	121.6
O3-S2-C5	107.8
O4-S2-C5	107.4
S2-C5-C6	112.5
S2-C5-C22	111.7
C6-C5-C22	110.6
C5-C6-N7	111.3
C6-N7-C8	111.7
N7-C8-N9	113.0
C8-N9-C10	110.8
C8-N9-C22	109.5

### C#Cc1nnc(CN)o1

bond	length (Å)
C1#C2	1.204
C2-C3	1.415
C3:N4	1.292
N4:N5	1.398
N5:C6	1.289
C6-C7	1.495
C7-N8	1.447
C6:O9	1.355
O9:C3	1.361

angle	value (degrees)
C1-C2-C3	179.9
C2-C3-N4	128.2
C2-C3-O9	118.8
N4-C3-O9	113.0
C3-N4-N5	105.7
N4-N5-C6	106.3
N5-C6-C7	128.2
N5-C6-O9	113.0
C7-C6-O9	118.8
C6-C7-N8	114.5
C6-O9-C3	102.0

### O=C(c1nnco1)[C@H]1C[C@H]2NCC[C@H]3CCC[C@]32C1

bond	length (Å)
O1=C2	1.209
C2-C3	1.492
C3:N4	1.293
N4:N5	1.396
N5:C6	1.289
C6:O7	1.346
C2-C8	1.504
C8-C9	1.562
C9-C10	1.518
C10-N11	1.447
N11-C12	1.466
C12-C13	1.524
C13-C14	1.536
C14-C15	1.528
C15-C16	1.546
C16-C17	1.547
C17-C18	1.542
C18-C19	1.532
O7:C3	1.353
C19-C8	1.549
C18-C10	1.525
C18-C14	1.527

angle	value (degrees)
O1-C2-C3	119.1
O1-C2-C8	125.8
C3-C2-C8	115.1
C2-C3-N4	127.7
C2-C3-O7	119.4
N4-C3-O7	112.9
C3-N4-N5	106.1
N4-N5-C6	105.3
N5-C6-O7	113.9
C6-O7-C3	101.7
C2-C8-C9	110.2
C2-C8-C19	113.7
C9-C8-C19	106.4
C8-C9-C10	101.5

### C=C[C@H](C[C@@H](C=C)C(F)F)c1ccc(F)cc1

bond	length (Å)
C1=C2	1.332
C2-C3	1.503
C3-C4	1.535
C4-C5	1.531
C5-C6	1.501
C6=C7	1.332
C5-C8	1.514
C8-F9	1.362
C8-F10	1.361
C3-C11	1.514
C11:C12	1.393
C12:C13	1.391
C13:C14	1.381
C14-F15	1.344
C14:C16	1.383
C16:C17	1.390
C17:C11	1.396

angle	value (degrees)
C1-C2-C3	124.4
C2-C3-C4	111.0
C2-C3-C11	110.5
C4-C3-C11	111.5
C3-C4-C5	112.2
C4-C5-C6	112.0
C4-C5-C8	111.0
C6-C5-C8	109.5
C5-C6-C7	124.0
C5-C8-F9	110.7
C5-C8-F10	110.5
F9-C8-F10	106.7
C3-C11-C12	120.0
C3-C11-C17	121.6

### c1cc(SCC[C@]23CC[C@H]2CS[C@H]2CCCC[C@H]23)cs1

bond	length (Å)
C1:C2	1.364
C2:C3	1.428
C3-S4	1.756
S4-C5	1.813
C5-C6	1.526
C6-C7	1.537
C7-C8	1.555
C8-C9	1.543
C9-C10	1.546
C10-C11	1.512
C11-S12	1.810
S12-C13	1.830
C13-C14	1.529
C14-C15	1.525
C15-C16	1.524
C16-C17	1.527
C17-C18	1.527
C3:C19	1.370
C19:S20	1.710
S20:C1	1.711
C10-C7	1.564
C18-C13	1.533
C18-C7	1.543

angle	value (degrees)
C2-C1-S20	111.9
C1-C2-C3	112.3
C2-C3-S4	125.8
C2-C3-C19	112.0
S4-C3-C19	122.1
C3-S4-C5	101.3
S4-C5-C6	118.4
C5-C6-C7	118.2
C6-C7-C8	112.0
C6-C7-C10	108.2
C6-C7-C18	110.6
C8-C7-C10	87.4
C8-C7-C18	120.3
C10-C7-C18	116.1

### c1cc(SCC[C@]23CC[C@H]2CS[C@@H]2CCCC[C@H]23)cs1

bond	length (Å)
C1:C2	1.364
C2:C3	1.429
C3-S4	1.759
S4-C5	1.828
C5-C6	1.526
C6-C7	1.543
C7-C8	1.556
C8-C9	1.544
C9-C10	1.550
C10-C11	1.523
C11-S12	1.800
S12-C13	1.810
C13-C14	1.526
C14-C15	1.524
C15-C16	1.523
C16-C17	1.524
C17-C18	1.533
C3:C19	1.370
C19:S20	1.709
S20:C1	1.714
C10-C7	1.567
C18-C13	1.530
C18-C7	1.531

angle	value (degrees)
C2-C1-S20	111.7
C1-C2-C3	112.2
C2-C3-S4	125.0
C2-C3-C19	112.3
S4-C3-C19	122.6
C3-S4-C5	100.6
S4-C5-C6	114.4
C5-C6-C7	118.5
C6-C7-C8	107.4
C6-C7-C10	110.3
C6-C7-C18	111.0
C8-C7-C10	87.1
C8-C7-C18	118.5
C10-C7-C18	120.0